Electron affinities of radicals, calculated (isolated molecules, 298.15 K, machine-learned potential, ±2 kJ/mol)

radical,anion,electron affinity (kJ/mol)
C#CC1CCN([NH])C(=O)C1,C#CC1CCN([NH-])C(=O)C1,97.4
C#CC1[CH]C(=O)N(C)CC1,C#CC1[CH-]C(=O)N(C)CC1,156.9
C#CC1[CH]C(=O)N(C2CC2)CC1,C#CC1[CH-]C(=O)N(C2CC2)CC1,161.4
C#CC1[CH]C(=O)N(N)CC1,C#CC1[CH-]C(=O)N(N)CC1,172.1
C#CC1[CH]C(=O)N(Cc2ccccc2)CC1,C#CC1[CH-]C(=O)N(Cc2ccccc2)CC1,174.5
C#CC1[CH]C(=O)N(CO)CC1,C#CC1[CH-]C(=O)N(CO)CC1,189.2
C#CC1CCN(NC([CH2])=O)C(=O)C1,C#CC1CCN(NC([CH2-])=O)C(=O)C1,192.9
C#CC1[CH]C(=O)N(Cl)CC1,C#CC1[CH-]C(=O)N(Cl)CC1,200.0
C#CC1[CH]C(=O)N(F)CC1,C#CC1[CH-]C(=O)N(F)CC1,206.2
C#CC1[CH]C(=O)N(NC(C)=O)CC1,C#CC1[CH-]C(=O)N(NC(C)=O)CC1,207.2
C#CC1CCN([S])C(=O)C1,C#CC1CCN([S-])C(=O)C1,207.5
C#CC1[CH]C(=O)N(C(F)(F)F)CC1,C#CC1[CH-]C(=O)N(C(F)(F)F)CC1,212.0
C#CC1[CH]C(=O)N(OC(C)=O)CC1,C#CC1[CH-]C(=O)N(OC(C)=O)CC1,215.8
C#CC1CCN(OC([CH2])=O)C(=O)C1,C#CC1CCN(OC([CH2-])=O)C(=O)C1,219.2
C#CC1[CH]C(=O)N(C=O)CC1,C#CC1[CH-]C(=O)N(C=O)CC1,230.2
C#CC1CCN(C[O])C(=O)C1,C#CC1CCN(C[O-])C(=O)C1,247.5
C#CC1CCN([N]C(C)=O)C(=O)C1,C#CC1CCN([N-]C(C)=O)C(=O)C1,265.9
[C]#CC1CCN(C2CC2)C(=O)C1,[C-]#CC1CCN(C2CC2)C(=O)C1,311.1
[C]#CC1CCN(C)C(=O)C1,[C-]#CC1CCN(C)C(=O)C1,311.5
[C]#CC1CCN(N)C(=O)C1,[C-]#CC1CCN(N)C(=O)C1,317.8
[C]#CC1CCN(S)C(=O)C1,[C-]#CC1CCN(S)C(=O)C1,322.8
[C]#CC1CCN(CO)C(=O)C1,[C-]#CC1CCN(CO)C(=O)C1,323.2
[C]#CC1CCN(Cl)C(=O)C1,[C-]#CC1CCN(Cl)C(=O)C1,327.5
[C]#CC1CCN(Cc2ccccc2)C(=O)C1,[C-]#CC1CCN(Cc2ccccc2)C(=O)C1,327.6
[C]#CC1CCN(F)C(=O)C1,[C-]#CC1CCN(F)C(=O)C1,329.7
[C]#CC1CCN(C(F)(F)F)C(=O)C1,[C-]#CC1CCN(C(F)(F)F)C(=O)C1,333.3
[C]#CC1CCN(C=O)C(=O)C1,[C-]#CC1CCN(C=O)C(=O)C1,333.4
[C]#CC1CCN(OC(C)=O)C(=O)C1,[C-]#CC1CCN(OC(C)=O)C(=O)C1,337.4
[C]#CC1CCN(NC(C)=O)C(=O)C1,[C-]#CC1CCN(NC(C)=O)C(=O)C1,339.3